Computed effects of one substituent (gas phase, 298.15 K, ±1.8 kJ/mol)

**Bond dissociation enthalpy**

{"substituent": "4-methoxyphenyl", "molecule": "COc1ccc(CC(CC#N)N=O)cc1", "product": "[CH2]c1ccc(OC)cc1 + N#CC[CH]N=O", "bond_dissociation_enthalpy_kj_per_mol": 208}
{"substituent": "methoxy", "molecule": "COCC(CC#N)N=O", "product": "[CH2]OC + N#CC[CH]N=O", "bond_dissociation_enthalpy_kj_per_mol": 240}
{"substituent": "bromo", "molecule": "N#CCC(CBr)N=O", "product": "N#CC[CH]N=O + [CH2]Br", "bond_dissociation_enthalpy_kj_per_mol": 252}
{"substituent": "difluoromethyl", "molecule": "N#CCC(CC(F)F)N=O", "product": "N#CC[CH]N=O + [CH2]C(F)F", "bond_dissociation_enthalpy_kj_per_mol": 259}
{"substituent": "H", "molecule": "CC(CC#N)N=O", "product": "[CH3] + N#CC[CH]N=O", "bond_dissociation_enthalpy_kj_per_mol": 262}

{"substituent": "dimethylamino", "molecule": "CSCNS(=O)(=O)c1cccc(N(C)C)c1", "product": "CSCNS(=O)(=O)c1cc[c]c(N(C)C)c1 + [H]", "bond_dissociation_enthalpy_kj_per_mol": 467}
{"substituent": "tert-butyl", "molecule": "CSCNS(=O)(=O)c1cccc(C(C)(C)C)c1", "product": "CSCNS(=O)(=O)c1cc[c]c(C(C)(C)C)c1 + [H]", "bond_dissociation_enthalpy_kj_per_mol": 468}
{"substituent": "aminomethyl", "molecule": "CSCNS(=O)(=O)c1cccc(CN)c1", "product": "CSCNS(=O)(=O)c1cc[c]c(CN)c1 + [H]", "bond_dissociation_enthalpy_kj_per_mol": 473}
{"substituent": "H", "molecule": "CSCNS(=O)(=O)c1ccccc1", "product": "CSCNS(=O)(=O)c1cc[c]cc1 + [H]", "bond_dissociation_enthalpy_kj_per_mol": 473}
{"substituent": "formyl", "molecule": "CSCNS(=O)(=O)c1cccc(C=O)c1", "product": "CSCNS(=O)(=O)c1cc[c]c(C=O)c1 + [H]", "bond_dissociation_enthalpy_kj_per_mol": 480}

**Proton affinity**

{"substituent": "cyano", "molecule": "N#CCC(=O)NCF", "product": "N#CCC(=[OH+])NCF", "proton_affinity_kj_per_mol": 799}
{"substituent": "fluoro", "molecule": "O=C(CF)NCF", "product": "[OH+]=C(CF)NCF", "proton_affinity_kj_per_mol": 821}
{"substituent": "bromo", "molecule": "O=C(CBr)NCF", "product": "[OH+]=C(CBr)NCF", "proton_affinity_kj_per_mol": 831}
{"substituent": "methyl", "molecule": "CCC(=O)NCF", "product": "CCC(=[OH+])NCF", "proton_affinity_kj_per_mol": 862}
{"substituent": "vinyl", "molecule": "C=CCC(=O)NCF", "product": "C=CCC(=[OH+])NCF", "proton_affinity_kj_per_mol": 867}